Bond dissociation enthalpies, computed (gas phase, 298.15 K, ±3 kJ/mol)

**CC(=O)c1cccc(NC(=O)CC(F)(F)F)c1**

bond  radicals formed                            bond dissociation enthalpy (kJ/mol)
C-N   CC(=O)c1cccc([NH])c1 + O=[C]CC(F)(F)F      356.5
C-C   [CH3] + O=[C]c1cccc(NC(=O)CC(F)(F)F)c1     358.4
C-C   CC(=O)c1cccc(N[C]=O)c1 + [CH2]C(F)(F)F     366.2
C-C   [CH2]C(=O)Nc1cccc(C(C)=O)c1 + F[C](F)F     393.2
C-H   [CH2]C(=O)c1cccc(NC(=O)CC(F)(F)F)c1 + [H]  404.3
C-C   C[C]=O + O=C(CC(F)(F)F)Nc1c[c]ccc1         410.9
N-H   CC(=O)c1cccc([N]C(=O)CC(F)(F)F)c1 + [H]    417.5
C-H   CC(=O)c1cccc(NC(=O)[CH]C(F)(F)F)c1 + [H]   418.0
C-N   CC(=O)c1c[c]ccc1 + [NH]C(=O)CC(F)(F)F      467.9
C-H   CC(=O)c1[c]c(NC(=O)CC(F)(F)F)ccc1 + [H]    469.9
C-H   CC(=O)c1[c]ccc(NC(=O)CC(F)(F)F)c1 + [H]    471.8
C-H   CC(=O)c1c[c]cc(NC(=O)CC(F)(F)F)c1 + [H]    472.7
C-H   CC(=O)c1cc[c]c(NC(=O)CC(F)(F)F)c1 + [H]    475.0
C-F   CC(=O)c1cccc(NC(=O)C[C](F)F)c1 + [F]       529.0

**CC(=O)c1cccc(NC(=O)CC2CC2)c1**

bond  radicals formed                         bond dissociation enthalpy (kJ/mol)
C-N   CC(=O)c1cccc([NH])c1 + O=[C]CC1CC1      356.7
C-C   [CH3] + O=[C]c1cccc(NC(=O)CC2CC2)c1     357.3
C-C   CC(=O)c1cccc(N[C]=O)c1 + [CH2]C1CC1     359.3
C-H   CC(=O)c1cccc(NC(=O)[CH]C2CC2)c1 + [H]   381.1
C-C   [CH2]C(=O)Nc1cccc(C(C)=O)c1 + [CH]1CC1  400.0
C-H   [CH2]C(=O)c1cccc(NC(=O)CC2CC2)c1 + [H]  404.2
N-H   CC(=O)c1cccc([N]C(=O)CC2CC2)c1 + [H]    411.7
C-C   C[C]=O + O=C(CC1CC1)Nc1c[c]ccc1         412.0
C-H   CC(=O)c1cccc(NC(=O)C[C]2CC2)c1 + [H]    444.7
C-H   CC(=O)c1cccc(NC(=O)CC2[CH]C2)c1 + [H]   456.6
C-N   CC(=O)c1c[c]ccc1 + [NH]C(=O)CC1CC1      468.0
C-H   CC(=O)c1[c]ccc(NC(=O)CC2CC2)c1 + [H]    471.2
C-H   CC(=O)c1c[c]cc(NC(=O)CC2CC2)c1 + [H]    471.8
C-H   CC(=O)c1cc[c]c(NC(=O)CC2CC2)c1 + [H]    474.7
C-H   CC(=O)c1[c]c(NC(=O)CC2CC2)ccc1 + [H]    475.5

**CC(=O)c1cccc(NC(=O)CC=O)c1**

bond  radicals formed                       bond dissociation enthalpy (kJ/mol)
C-C   [CH2]C(=O)Nc1cccc(C(C)=O)c1 + [CH]=O  334.6
C-C   CC(=O)c1cccc(N[C]=O)c1 + [CH2]C=O     339.6
C-C   [CH3] + O=[C]c1cccc(NC(=O)CC=O)c1     357.4
C-N   CC(=O)c1cccc([NH])c1 + O=[C]CC=O      364.0
C-H   CC(=O)c1cccc(NC(=O)[CH]C=O)c1 + [H]   374.7
C-H   CC(=O)c1cccc(NC(=O)C[C]=O)c1 + [H]    379.5
C-H   [CH2]C(=O)c1cccc(NC(=O)CC=O)c1 + [H]  403.7
C-C   C[C]=O + O=CCC(=O)Nc1c[c]ccc1         410.7
N-H   CC(=O)c1cccc([N]C(=O)CC=O)c1 + [H]    420.6
C-H   CC(=O)c1[c]c(NC(=O)CC=O)ccc1 + [H]    468.8
C-H   CC(=O)c1[c]ccc(NC(=O)CC=O)c1 + [H]    471.8
C-H   CC(=O)c1c[c]cc(NC(=O)CC=O)c1 + [H]    472.0
C-N   CC(=O)c1c[c]ccc1 + [NH]C(=O)CC=O      473.2
C-H   CC(=O)c1cc[c]c(NC(=O)CC=O)c1 + [H]    475.1

**CC(=O)c1cccc(NC(=O)CN(C)C)c1**

bond  radicals formed                         bond dissociation enthalpy (kJ/mol)
C-N   C[N]CC(=O)Nc1cccc(C(C)=O)c1 + [CH3]     328.0
C-N   [CH2]C(=O)Nc1cccc(C(C)=O)c1 + C[N]C     328.9
C-C   CC(=O)c1cccc(N[C]=O)c1 + [CH2]N(C)C     345.3
C-C   [CH3] + CN(C)CC(=O)Nc1cccc([C]=O)c1     356.9
C-N   CC(=O)c1cccc([NH])c1 + CN(C)C[C]=O      362.4
C-H   CC(=O)c1cccc(NC(=O)[CH]N(C)C)c1 + [H]   374.8
C-H   [CH2]N(C)CC(=O)Nc1cccc(C(C)=O)c1 + [H]  393.4
C-H   [CH2]C(=O)c1cccc(NC(=O)CN(C)C)c1 + [H]  404.0
C-C   C[C]=O + CN(C)CC(=O)Nc1c[c]ccc1         411.4
N-H   CC(=O)c1cccc([N]C(=O)CN(C)C)c1 + [H]    431.1
C-H   CC(=O)c1[c]c(NC(=O)CN(C)C)ccc1 + [H]    470.3
C-H   CC(=O)c1[c]ccc(NC(=O)CN(C)C)c1 + [H]    471.1
C-H   CC(=O)c1c[c]cc(NC(=O)CN(C)C)c1 + [H]    471.7
C-H   CC(=O)c1cc[c]c(NC(=O)CN(C)C)c1 + [H]    474.4
C-N   CC(=O)c1c[c]ccc1 + CN(C)CC([NH])=O      483.0

**CC(=O)c1cccc(NC(=O)CN)c1**

bond  radicals formed                      bond dissociation enthalpy (kJ/mol)
C-C   CC(=O)c1cccc(N[C]=O)c1 + [CH2]N      348.7
C-H   CC(=O)c1cccc(NC(=O)[CH]N)c1 + [H]    350.6
C-N   [CH2]C(=O)Nc1cccc(C(C)=O)c1 + [NH2]  353.9
C-C   [CH3] + NCC(=O)Nc1cccc([C]=O)c1      356.7
C-N   CC(=O)c1cccc([NH])c1 + NC[C]=O       360.2
C-H   [CH2]C(=O)c1cccc(NC(=O)CN)c1 + [H]   403.8
C-C   C[C]=O + NCC(=O)Nc1c[c]ccc1          411.3
N-H   CC(=O)c1cccc(NC(=O)C[NH])c1 + [H]    418.7
N-H   CC(=O)c1cccc([N]C(=O)CN)c1 + [H]     420.6
C-H   CC(=O)c1[c]c(NC(=O)CN)ccc1 + [H]     470.1
C-H   CC(=O)c1[c]ccc(NC(=O)CN)c1 + [H]     471.0
C-H   CC(=O)c1c[c]cc(NC(=O)CN)c1 + [H]     471.7
C-N   CC(=O)c1c[c]ccc1 + [NH]C(=O)CN       473.1
C-H   CC(=O)c1cc[c]c(NC(=O)CN)c1 + [H]     474.3

**CC(=O)c1cccc(NC(=O)CO)c1**

bond  radicals formed                     bond dissociation enthalpy (kJ/mol)
C-H   CC(=O)c1cccc(NC(=O)[CH]O)c1 + [H]   351.7
C-C   [CH3] + O=[C]c1cccc(NC(=O)CO)c1     357.0
C-C   CC(=O)c1cccc(N[C]=O)c1 + [CH2]O     358.4
C-N   CC(=O)c1cccc([NH])c1 + O=[C]CO      361.1
C-O   [CH2]C(=O)Nc1cccc(C(C)=O)c1 + [OH]  381.5
C-H   [CH2]C(=O)c1cccc(NC(=O)CO)c1 + [H]  403.7
N-H   CC(=O)c1cccc([N]C(=O)CO)c1 + [H]    405.6
C-C   C[C]=O + O=C(CO)Nc1c[c]ccc1         411.0
O-H   CC(=O)c1cccc(NC(=O)C[O])c1 + [H]    440.0
C-N   CC(=O)c1c[c]ccc1 + [NH]C(=O)CO      466.0
C-H   CC(=O)c1[c]c(NC(=O)CO)ccc1 + [H]    469.8
C-H   CC(=O)c1[c]ccc(NC(=O)CO)c1 + [H]    471.1
C-H   CC(=O)c1c[c]cc(NC(=O)CO)c1 + [H]    471.9
C-H   CC(=O)c1cc[c]c(NC(=O)CO)c1 + [H]    474.3